# Calculated bond dissociation enthalpies (gas phase, 298.15 K, ±1.9 kJ/mol)

## CCN1CCCN1

bond: radicals formed | bond dissociation enthalpy (kJ/mol)
- C-H: [CH2]CN1CCCN1 + [H] | 426.0
- C-H: CCN1C[CH]CN1 + [H] | 413.9
- C-H: CCN1[CH]CCN1 + [H] | 392.7
- C-H: CCN1CC[CH]N1 + [H] | 391.9
- C-H: C[CH]N1CCCN1 + [H] | 389.4
- C-C: [CH3] + [CH2]N1CCCN1 | 347.8
- N-H: CCN1CCC[N]1 + [H] | 315.0
- C-N: [CH2]C + C1C[N]NC1 | 261.3

## CCN1CCCNC1

- C-H: [CH2]CN1CCCNC1 + [H] | 412.8
- C-H: CCN1C[CH]CNC1 + [H] | 411.1
- N-H: CCN1CCC[N]C1 + [H] | 398.9
- C-H: CCN1CC[CH]NC1 + [H] | 385.7
- C-H: CCN1[CH]NCCC1 + [H] | 377.4
- C-H: CCN1[CH]CCNC1 + [H] | 375.8
- C-H: C[CH]N1CCCNC1 + [H] | 375.7
- C-C: [CH3] + [CH2]N1CCCNC1 | 330.8
- C-N: [CH2]C + C1C[N]CNC1 | 328.7